Relaxed molecules, calculated positions (Å). Atoms in no particular order

atom x y z
C1 2.891 0.245 -1.433
H2 -0.052 -2.294 -0.993
O3 3.940 0.160 -0.833
H4 -1.569 0.292 -2.243
C5 -2.210 1.072 2.481
C6 -0.815 0.258 -1.465
C7 0.437 -0.062 -1.822
O8 0.728 -2.723 -0.634
O9 2.933 -2.330 -0.024
C10 -1.283 0.548 -0.094
C11 -0.652 1.498 0.713
H12 0.619 -0.251 -2.875
C13 -2.405 -0.114 0.411
H14 2.861 0.730 -2.424
C15 -2.869 0.135 1.696
H16 3.606 -1.638 0.000
Cl17 -2.781 1.393 4.082
H18 1.439 0.157 0.070
B19 1.770 -1.866 -0.518
C20 1.598 -0.303 -0.910
H21 -3.730 -0.385 2.085
H22 -0.621 2.501 2.618
C23 -1.107 1.762 1.997
H24 0.190 2.054 0.325
H25 -2.919 -0.839 -0.206

SMILES: O=C[C@@H](/C=C\c1ccc(Cl)cc1)B(O)O

atom x y z
H1 1.872 -1.358 3.457
C2 -1.587 2.176 -1.871
H3 -2.516 1.613 -1.765
C4 -0.913 0.456 0.182
C5 2.265 0.376 -1.784
C6 -1.633 -0.949 2.091
C7 0.688 -0.488 1.897
H8 -1.840 1.008 0.229
H9 -2.137 -2.163 3.785
H10 0.863 -0.119 -3.419
H11 1.866 -1.534 -2.841
C12 -1.341 -1.681 3.232
H13 -1.618 2.760 -2.785
N14 -0.107 -1.845 3.719
H15 2.185 1.430 -1.997
C16 0.876 -1.241 3.047
H17 -2.656 -0.861 1.753
H18 -1.464 2.837 -1.012
C19 -0.600 -0.338 1.374
H20 1.201 -1.092 -0.514
H21 3.223 0.043 -1.416
C22 -0.175 0.512 -0.945
H23 1.532 0.001 1.432
C24 1.034 -0.291 -1.215
C25 1.461 -0.556 -2.636
O26 -0.479 1.306 -2.002

SMILES: CO/C(=C/c1ccncc1)C1CC1

atom x y z
C1 0.043 1.241 -0.985
C2 0.583 -1.164 -0.467
H3 0.610 -0.439 2.802
O4 0.450 -2.909 3.968
F5 -0.846 3.973 -3.938
H6 1.353 -1.143 -1.240
H7 1.257 4.079 -2.445
C8 0.604 3.245 -2.240
H9 -1.078 -0.792 3.080
C10 -0.309 -0.765 2.308
H11 -0.341 -1.497 -0.949
H12 -1.645 -0.071 0.770
C13 -1.117 1.116 -1.752
H14 1.086 -3.153 0.215
C15 0.891 2.315 -1.245
C16 0.375 0.244 0.097
C17 -1.426 2.031 -2.750
H18 1.321 0.559 0.553
C19 -0.555 3.082 -2.975
H20 1.927 -1.861 1.060
C21 0.305 -3.160 2.797
H22 0.480 -4.188 2.422
H23 -1.797 0.293 -1.573
H24 -1.026 -2.533 1.307
C25 0.963 -2.151 0.630
C26 -0.682 0.217 1.204
H27 1.795 2.430 -0.662
C28 -0.089 -2.160 1.744
H29 -0.809 1.219 1.614
H30 -2.321 1.941 -3.348

SMILES: O=C[C@H]1CC[C@H](c2ccc(F)cc2)CC1

atom x y z
H1 2.162 1.410 0.654
C2 -1.194 -1.013 -1.440
H3 -1.888 -1.818 -1.684
O4 -0.076 1.385 -0.470
O5 0.743 1.644 2.157
C6 0.208 -1.631 -1.435
H7 -1.541 -1.268 0.667
H8 0.297 -0.981 -3.172
O9 0.676 -2.179 -0.473
O10 -1.314 -0.052 -2.472
C11 -0.087 0.592 1.792
C12 -1.521 -0.459 -0.061
C13 -0.514 0.595 0.343
H14 2.648 2.304 2.109
H15 -0.899 0.754 -2.126
O16 0.854 -1.529 -2.596
H17 -0.993 0.645 2.403
C18 2.085 1.453 1.740
H19 -2.509 0.004 -0.088
H20 2.491 0.534 2.171
H21 0.371 -0.390 1.981

SMILES: COCC(=O)C[C@@H](O)C(=O)O